## Conformers of O=C/C=N/C(=O)Cc1ccc([N+](=O)[O-])cc1, computed (gas phase, atoms numbered as in the SMILES, hydrogens last, ±0.1 kcal/mol)

conformer: shape | ΔE (kcal/mol)
1: O1-C2-C3-N4 178°; C3-N4-C5-O6 -75°; N4-C5-C7-C8 -72°; C5-C7-C8-C9 -69°; C10-C11-N12-O13 -1° | 0.00
2: O1-C2-C3-N4 176°; C3-N4-C5-O6 -80°; N4-C5-C7-C8 -78°; C5-C7-C8-C9 101°; C10-C11-N12-O13 1° | 0.02
3: O1-C2-C3-N4 -178°; C3-N4-C5-O6 54°; N4-C5-C7-C8 -83°; C5-C7-C8-C9 -71°; C10-C11-N12-O13 3° | 0.60
4: O1-C2-C3-N4 -177°; C3-N4-C5-O6 59°; N4-C5-C7-C8 179°; C5-C7-C8-C9 -84°; C10-C11-N12-O13 179° | 0.77